**Vibrations, calculated (gas phase, harmonic)**

O=C(Nc1ncc[nH]1)N[C@@H]1COC[C@@H]2CCS[C@@H]21, C11H16N4O2S

Harmonic vibrations (cm^-1): 21, 34, 48, 60, 74, 100, 146, 196, 217, 233, 247, 248, 304, 355, 385, 393, 417, 440, 485, 506, 529, 543, 605, 629, 671, 677, 704, 708, 744, 768, 772, 801, 819, 831, 865, 885, 919, 934, 936, 964, 995, 1002, 1009, 1035, 1059, 1082, 1091, 1099, 1132, 1150, 1155, 1176, 1183, 1186, 1202, 1223, 1238, 1263, 1281, 1301, 1305, 1312, 1339, 1345, 1350, 1372, 1376, 1386, 1402, 1429, 1463, 1481, 1493, 1510, 1519, 1544, 1550, 1568, 1649, 1737, 3000, 3018, 3042, 3056, 3080, 3081, 3087, 3094, 3098, 3102, 3143, 3266, 3295, 3580, 3624, 3646
Zero-point energy: 176.4 kcal/mol
Entropy at 298.15 K (vibrations below 60 cm^-1 counted as 60): 537.1 J/(mol K)
Rotational constants (GHz): 1.055, 0.167, 0.161

O=C(Nc1ncc[nH]1)N[C@@H]1COC[C@@H]2CCS[C@H]21, C11H16N4O2S

Harmonic vibrations (cm^-1): 26, 38, 54, 71, 94, 102, 132, 169, 204, 211, 246, 290, 300, 326, 354, 382, 388, 413, 438, 481, 494, 518, 537, 605, 614, 676, 697, 704, 744, 760, 772, 805, 820, 848, 865, 922, 935, 939, 954, 986, 1000, 1003, 1042, 1065, 1081, 1088, 1116, 1122, 1130, 1134, 1157, 1182, 1184, 1186, 1208, 1224, 1243, 1267, 1291, 1298, 1302, 1316, 1324, 1345, 1364, 1368, 1385, 1386, 1408, 1421, 1458, 1493, 1501, 1507, 1510, 1543, 1550, 1570, 1650, 1742, 2977, 2985, 3001, 3030, 3045, 3064, 3077, 3100, 3109, 3136, 3142, 3267, 3295, 3612, 3625, 3646
Zero-point energy: 176.1 kcal/mol
Entropy at 298.15 K (vibrations below 60 cm^-1 counted as 60): 540.9 J/(mol K)
Rotational constants (GHz): 0.957, 0.163, 0.145

O=C(Nc1ncc[nH]1)N[C@@H]1COC[C@H]2CCS[C@@H]21, C11H16N4O2S

Harmonic vibrations (cm^-1): 28, 42, 57, 73, 103, 112, 141, 152, 205, 243, 277, 304, 308, 316, 384, 397, 405, 421, 439, 490, 536, 558, 567, 605, 677, 694, 703, 733, 744, 758, 781, 801, 833, 856, 864, 877, 899, 935, 956, 972, 997, 1003, 1008, 1048, 1068, 1080, 1094, 1118, 1132, 1134, 1154, 1166, 1184, 1201, 1210, 1244, 1247, 1270, 1293, 1302, 1302, 1319, 1324, 1341, 1362, 1381, 1386, 1393, 1406, 1420, 1458, 1492, 1499, 1506, 1509, 1539, 1548, 1568, 1650, 1739, 2972, 2985, 3028, 3034, 3040, 3048, 3075, 3099, 3106, 3135, 3149, 3265, 3294, 3551, 3621, 3648
Zero-point energy: 176.4 kcal/mol
Entropy at 298.15 K (vibrations below 60 cm^-1 counted as 60): 534.1 J/(mol K)
Rotational constants (GHz): 0.852, 0.178, 0.161